Electron affinities of radicals (computed, isolated molecules, 298.15 K, machine-learned potential, ±0.02 eV)

radical: anion; electron affinity (eV)
- [CH2]C(=O)COC(=O)C(N)C#N: [CH2-]C(=O)COC(=O)C(N)C#N; 2.746
- CC(=O)[CH]OC(=O)C(N)C#N: CC(=O)[CH-]OC(=O)C(N)C#N; 2.574
- CC(=O)COC(=O)[C](N)C#N: CC(=O)COC(=O)[C-](N)C#N; 2.367
- CC(=O)COC(=O)C([NH])C#N: CC(=O)COC(=O)C([NH-])C#N; 2.381